Effects of one substituent (calculated, gas phase, 298.15 K, ±0.5 kcal/mol)

Bond dissociation enthalpy

substituent	molecule	product	bond dissociation enthalpy (kcal/mol)
hydroxymethyl	O=[N+]([O-])CCCCO	O=[N+]([O-])C[CH]CCO + [H]	99.1
phosphono	O=[N+]([O-])CCCP(=O)(O)O	O=[N+]([O-])C[CH]CP(=O)(O)O + [H]	99.1
mercapto	O=[N+]([O-])CCCS	O=[N+]([O-])C[CH]CS + [H]	99.2
4-aminophenyl	Nc1ccc(CCC[N+](=O)[O-])cc1	Nc1ccc(C[CH]C[N+](=O)[O-])cc1 + [H]	99.4
cyano	N#CCCC[N+](=O)[O-]	N#CC[CH]C[N+](=O)[O-] + [H]	100.1

Diels-Alder reaction with 1,3-butadiene with C=CC=C

substituent	molecule	product	reaction enthalpy (kcal/mol)
trifluoromethyl	C=CC(F)(F)F	FC(F)(F)C1CC=CCC1	-43.3
methoxymethyl	C=CCOC	COCC1CC=CCC1	-40.8
ethyl	C=CCC (1-butene)	CCC1CC=CCC1	-39.3
carbamoyl	C=CC(N)=O	NC(=O)C1CC=CCC1	-39.1
amino	C=CN	NC1CC=CCC1	-35.7